Acidities (computed, isolated molecules, 298.15 K, ±0.02 eV)

Cc1ccc(C(O)CC(=O)CCl)cc1

ion formed	atom	deprotonation enthalpy (eV)
Cc1ccc(C(O)CC(=O)[CH-]Cl)cc1	C	14.889
Cc1ccc(C(O)[CH-]C(=O)CCl)cc1	C	14.964
Cc1ccc(C([O-])CC(=O)CCl)cc1	O	15.337

Cc1ccc(C(O)CC(=O)C[SiH3])cc1

ion formed	atom	deprotonation enthalpy (eV)
Cc1ccc(C(O)CC(=O)[CH-][SiH3])cc1	C	14.799
Cc1ccc(C(O)[CH-]C(=O)C[SiH3])cc1	C	15.153
Cc1ccc(C([O-])CC(=O)C[SiH3])cc1	O	15.441

Cc1ccc(CC(=O)CC(O)c2cccs2)cc1

ion formed	atom	deprotonation enthalpy (eV)
Cc1ccc([CH-]C(=O)CC(O)c2cccs2)cc1	C	14.698
Cc1ccc(CC(=O)[CH-]C(O)c2cccs2)cc1	C	15.126
Cc1ccc(CC(=O)CC([O-])c2cccs2)cc1	O	15.343

N#CC(O)CC(=O)CCl

ion formed	atom	deprotonation enthalpy (eV)
N#CC(O)[CH-]C(=O)CCl	C	14.534
N#CC(O)CC(=O)[CH-]Cl	C	14.569
N#CC([O-])CC(=O)CCl	O	14.849
N#C[C-](O)CC(=O)CCl	C	15.755

N#CCC(=O)CC(O)Cl

ion formed	atom	deprotonation enthalpy (eV)
N#C[CH-]C(=O)CC(O)Cl	C	13.935

N#CCC(O)CC(=O)CC(F)F

ion formed	atom	deprotonation enthalpy (eV)
N#CCC(O)CC(=O)[CH-]C(F)F	C	14.416
N#CCC(O)[CH-]C(=O)CC(F)F	C	14.626
N#CCC([O-])CC(=O)CC(F)F	O	15.038
N#C[CH-]C(O)CC(=O)CC(F)F	C	15.429

N#CCCC(=O)CC(O)C1CC1

ion formed	atom	deprotonation enthalpy (eV)
N#CC[CH-]C(=O)CC(O)C1CC1	C	14.794
N#CCCC(=O)[CH-]C(O)C1CC1	C	14.949
N#CCCC(=O)CC([O-])C1CC1	O	15.312
N#C[CH-]CC(=O)CC(O)C1CC1	C	15.934

N#CCCC(=O)CC(O)[SiH3]

ion formed	atom	deprotonation enthalpy (eV)
N#CC[CH-]C(=O)CC(O)[SiH3]	C	14.726
N#CCCC(=O)[CH-]C(O)[SiH3]	C	14.773
N#CCCC(=O)CC([O-])[SiH3]	O	15.178
N#C[CH-]CC(=O)CC(O)[SiH3]	C	15.477